Conformers of NN[C@]12CCC[C@@H]1CCS[C@H]2S(N)(=O)=O (calculated, gas phase, atoms numbered as in the SMILES, hydrogens last, ±0.4 kJ/mol):

{"conformer": "1", "shape": "H16-N1-N2-C3 -102°; N1-N2-C3-C4 -71°; S10-C11-S12-N13 -56°; C11-S12-N13-H31 94°; N2 on C3 axial; C4 on C3 equatorial; C6 on C7 equatorial; S12 on C11 axial", "energy_above_the_lowest_kj_per_mol": 0.0}
{"conformer": "2", "shape": "H16-N1-N2-C3 88°; N1-N2-C3-C4 -61°; S10-C11-S12-N13 -49°; C11-S12-N13-H31 54°; N2 on C3 axial; C4 on C3 equatorial; C6 on C7 equatorial; S12 on C11 axial", "energy_above_the_lowest_kj_per_mol": 7.2}
{"conformer": "3", "shape": "H16-N1-N2-C3 89°; N1-N2-C3-C4 -60°; S10-C11-S12-N13 -53°; C11-S12-N13-H31 -143°; N2 on C3 axial; C4 on C3 equatorial; C6 on C7 equatorial; S12 on C11 axial", "energy_above_the_lowest_kj_per_mol": 10.3}
{"conformer": "4", "shape": "H16-N1-N2-C3 143°; N1-N2-C3-C4 -71°; S10-C11-S12-N13 -160°; C11-S12-N13-H31 -112°; N2 on C3 axial; C4 on C3 equatorial; C6 on C7 equatorial; S12 on C11 axial", "energy_above_the_lowest_kj_per_mol": 10.5}
{"conformer": "5", "shape": "H16-N1-N2-C3 141°; N1-N2-C3-C4 -70°; S10-C11-S12-N13 57°; C11-S12-N13-H31 -107°; N2 on C3 axial; C4 on C3 equatorial; C6 on C7 equatorial; S12 on C11 axial", "energy_above_the_lowest_kj_per_mol": 17.4}